Reaction enthalpies from bond strengths, computed (gas phase, 298.15 K, bond dissociation enthalpies in kJ/mol, from a machine-learned potential, ±1.9 kJ/mol)

CSCOCC(C)(C)C + BrBr → CC(C)(C)Br + CSCOCBr; broken C-C in CSCOCC(C)(C)C 358, Br-Br in BrBr 192; formed C-Br in CC(C)(C)Br 297, C-Br in CSCOCBr 292; ΔH 550 - 589 = -39 kJ/mol

O=CC=COC(F)(F)F + O → O=C(O)C=COC(F)(F)F + [H][H]; broken C-H in O=CC=COC(F)(F)F 377, O-H in O 496; formed C-O in O=C(O)C=COC(F)(F)F 455, H-H in [H][H] 435; ΔH 873 - 890 = -17 kJ/mol

CC(F)C(=O)O + ClCl → CC(F)Cl + O=C(O)Cl; broken C-C in CC(F)C(=O)O 372, Cl-Cl in ClCl 242; formed C-Cl in CC(F)Cl 358, C-Cl in O=C(O)Cl 352; ΔH 614 - 710 = -96 kJ/mol

C=Cn1cncn1 + C → C=CC + c1nc[nH]n1; broken C-N in C=Cn1cncn1 455, C-H in C 438; formed C-C in C=CC 423, N-H in c1nc[nH]n1 457; ΔH 893 - 880 = 13 kJ/mol

CC(=O)CCO[SiH3] + Cl → CCl + O=CCCO[SiH3]; broken C-C in CC(=O)CCO[SiH3] 355, Cl-H in Cl 431; formed C-Cl in CCl 350, C-H in O=CCCO[SiH3] 375; ΔH 786 - 725 = 61 kJ/mol